Conformers (calculated, isolated molecules, atoms numbered as in the SMILES, hydrogens last, ±0.1 kcal/mol):

O=[N+]([O-])[C@H]1C[C@H]2NCN(B(O)O)[C@@H]2C1:

conformer,shape,ΔE (kcal/mol)
1,O1-N2-C4-C5 -77°; C8-N9-B10-O11 175°; N9-B10-O11-H22 -2°; N9-B10-O12-H23 -179°,0.00
2,O1-N2-C4-C5 25°; C8-N9-B10-O11 177°; N9-B10-O11-H22 179°; N9-B10-O12-H23 0°,1.16
3,O1-N2-C4-C5 111°; C8-N9-B10-O11 -4°; N9-B10-O11-H22 -179°; N9-B10-O12-H23 180°,1.18
4,O1-N2-C4-C5 98°; C8-N9-B10-O11 174°; N9-B10-O11-H22 178°; N9-B10-O12-H23 180°,2.21

O=[N+]([O-])[C@H]1C[C@@H]2NCN(B(O)O)[C@@H]2C1:

conformer,shape,ΔE (kcal/mol)
1,O1-N2-C4-C5 -84°; C8-N9-B10-O11 -7°; N9-B10-O11-H22 180°; N9-B10-O12-H23 0°,0.00
2,O1-N2-C4-C5 -59°; C8-N9-B10-O11 -3°; N9-B10-O11-H22 -179°; N9-B10-O12-H23 -179°,1.86
3,O1-N2-C4-C5 -52°; C8-N9-B10-O11 -4°; N9-B10-O11-H22 -178°; N9-B10-O12-H23 -180°,3.32

O=[N+]([O-])[C@@H]1C[C@H]2NCN(B(O)O)[C@@H]2C1:

conformer,shape,ΔE (kcal/mol)
1,O1-N2-C4-C5 43°; C8-N9-B10-O11 176°; N9-B10-O11-H22 178°; N9-B10-O12-H23 -2°,0.00
2,O1-N2-C4-C5 -142°; C8-N9-B10-O11 -5°; N9-B10-O11-H22 0°; N9-B10-O12-H23 179°,0.45
3,O1-N2-C4-C5 -137°; C8-N9-B10-O11 -2°; N9-B10-O11-H22 -179°; N9-B10-O12-H23 179°,1.17
4,O1-N2-C4-C5 41°; C8-N9-B10-O11 -5°; N9-B10-O11-H22 -179°; N9-B10-O12-H23 179°,1.60

CC(=O)c1cccc(NCO)c1:

conformer,shape,ΔE (kcal/mol)
1,C1-C2-C4-C5 4°; C7-C8-N9-C10 161°; C8-N9-C10-O11 -66°; N9-C10-O11-H22 68°,0.00
2,C1-C2-C4-C5 2°; C7-C8-N9-C10 24°; C8-N9-C10-O11 -82°; N9-C10-O11-H22 -49°,0.31
3,C1-C2-C4-C5 -4°; C7-C8-N9-C10 -21°; C8-N9-C10-O11 -67°; N9-C10-O11-H22 63°,0.55
4,C1-C2-C4-C5 180°; C7-C8-N9-C10 -158°; C8-N9-C10-O11 -82°; N9-C10-O11-H22 -49°,0.74
5,C1-C2-C4-C5 -180°; C7-C8-N9-C10 -22°; C8-N9-C10-O11 -67°; N9-C10-O11-H22 64°,1.03

CS(=O)(=O)[C@H]1CCO[C@H](C(=O)Nc2cc(Cl)c[nH]2)CC[C@H]1C=O:

conformer,shape,ΔE (kcal/mol)
1,C1-S2-C5-C6 122°; O8-C9-C10-O11 179°; C9-C10-N12-C13 180°; C10-N12-C13-C14 -179°; C20-C21-C22-O23 168°; hydrogen bond N12-H···O8 2.06 Å; hydrogen bond N18-H···O11 2.02 Å,0.00
2,C1-S2-C5-C6 -58°; O8-C9-C10-O11 -176°; C9-C10-N12-C13 179°; C10-N12-C13-C14 179°; C20-C21-C22-O23 126°; hydrogen bond N18-H···O11 2.02 Å,0.61
3,C1-S2-C5-C6 -79°; O8-C9-C10-O11 177°; C9-C10-N12-C13 179°; C10-N12-C13-C14 -179°; C20-C21-C22-O23 4°; hydrogen bond N12-H···O8 2.07 Å; hydrogen bond N18-H···O11 2.03 Å,1.27
4,C1-S2-C5-C6 62°; O8-C9-C10-O11 -176°; C9-C10-N12-C13 178°; C10-N12-C13-C14 -179°; C20-C21-C22-O23 -8°; hydrogen bond N18-H···O11 2.02 Å,1.87
5,C1-S2-C5-C6 164°; O8-C9-C10-O11 -174°; C9-C10-N12-C13 179°; C10-N12-C13-C14 -180°; C20-C21-C22-O23 -14°; hydrogen bond N18-H···O11 2.02 Å,2.03

CS(=O)(=O)[C@H]1CCO[C@H](C(=O)Nc2cc(Cl)c[nH]2)CC[C@@H]1C=O:

conformer,shape,ΔE (kcal/mol)
1,C1-S2-C5-C6 71°; O8-C9-C10-O11 -174°; C9-C10-N12-C13 -178°; C10-N12-C13-C14 176°; C20-C21-C22-O23 -158°; hydrogen bond N18-H···O11 2.02 Å,0.00
2,C1-S2-C5-C6 90°; O8-C9-C10-O11 179°; C9-C10-N12-C13 -179°; C10-N12-C13-C14 -180°; C20-C21-C22-O23 -110°; hydrogen bond N12-H···O8 2.06 Å; hydrogen bond N18-H···O11 2.02 Å,1.54
3,C1-S2-C5-C6 172°; O8-C9-C10-O11 164°; C9-C10-N12-C13 -175°; C10-N12-C13-C14 175°; C20-C21-C22-O23 36°; hydrogen bond N12-H···O23 2.23 Å; hydrogen bond N18-H···O11 2.02 Å,2.55
4,C1-S2-C5-C6 156°; O8-C9-C10-O11 -162°; C9-C10-N12-C13 177°; C10-N12-C13-C14 180°; C20-C21-C22-O23 -40°; hydrogen bond N18-H···O11 2.03 Å,4.18
5,C1-S2-C5-C6 143°; O8-C9-C10-O11 -146°; C9-C10-N12-C13 179°; C10-N12-C13-C14 178°; C20-C21-C22-O23 -140°; hydrogen bond N18-H···O11 2.03 Å,6.33